Bond lengths and angles (computed, gas phase, atoms numbered as in the SMILES, hydrogens last)

**C(=C\[C@@H]1CO1)/OCC1CC1**

| bond | length (Å) |
| --- | --- |
| C1=C2 | 1.337 |
| C2-C3 | 1.480 |
| C3-C4 | 1.467 |
| C4-O5 | 1.431 |
| C1-O6 | 1.351 |
| O6-C7 | 1.421 |
| C7-C8 | 1.492 |
| C8-C9 | 1.503 |
| C9-C10 | 1.503 |
| O5-C3 | 1.426 |
| C10-C8 | 1.499 |

| angle | value (degrees) |
| --- | --- |
| C2-C1-O6 | 127.6 |
| C1-C2-C3 | 120.9 |
| C2-C3-C4 | 122.2 |
| C2-C3-O5 | 116.9 |
| C4-C3-O5 | 59.2 |
| C3-C4-O5 | 58.9 |
| C4-O5-C3 | 61.8 |
| C1-O6-C7 | 116.0 |
| O6-C7-C8 | 108.7 |
| C7-C8-C9 | 117.9 |
| C7-C8-C10 | 118.8 |
| C9-C8-C10 | 60.1 |
| C8-C9-C10 | 59.8 |
| C9-C10-C8 | 60.1 |

**C(=C/OC[C@@H]1CO1)/Cc1ccccc1**

| bond | length (Å) |
| --- | --- |
| C1=C2 | 1.330 |
| C2-O3 | 1.368 |
| O3-C4 | 1.411 |
| C4-C5 | 1.504 |
| C5-C6 | 1.458 |
| C6-O7 | 1.437 |
| C1-C8 | 1.496 |
| C8-C9 | 1.515 |
| C9:C10 | 1.395 |
| C10:C11 | 1.392 |
| C11:C12 | 1.390 |
| C12:C13 | 1.391 |
| C13:C14 | 1.390 |
| O7-C5 | 1.425 |
| C14:C9 | 1.395 |

| angle | value (degrees) |
| --- | --- |
| C2-C1-C8 | 124.5 |
| C1-C2-O3 | 122.1 |
| C2-O3-C4 | 115.2 |
| O3-C4-C5 | 112.5 |
| C4-C5-C6 | 121.7 |
| C4-C5-O7 | 116.3 |
| C6-C5-O7 | 59.8 |
| C5-C6-O7 | 58.9 |
| C6-O7-C5 | 61.3 |
| C1-C8-C9 | 113.2 |
| C8-C9-C10 | 121.2 |
| C8-C9-C14 | 120.2 |
| C10-C9-C14 | 118.6 |
| C9-C10-C11 | 120.6 |

**C(=C/OCOc1ccccc1)/Cc1ccccc1**

| bond | length (Å) |
| --- | --- |
| C1=C2 | 1.329 |
| C2-O3 | 1.375 |
| O3-C4 | 1.399 |
| C4-O5 | 1.400 |
| O5-C6 | 1.372 |
| C6:C7 | 1.392 |
| C7:C8 | 1.394 |
| C8:C9 | 1.387 |
| C9:C10 | 1.393 |
| C10:C11 | 1.386 |
| C1-C12 | 1.500 |
| C12-C13 | 1.510 |
| C13:C14 | 1.393 |
| C14:C15 | 1.392 |
| C15:C16 | 1.389 |
| C16:C17 | 1.392 |
| C17:C18 | 1.389 |
| C11:C6 | 1.393 |
| C18:C13 | 1.396 |

| angle | value (degrees) |
| --- | --- |
| C2-C1-C12 | 124.8 |
| C1-C2-O3 | 121.8 |
| C2-O3-C4 | 113.5 |
| O3-C4-O5 | 112.8 |
| C4-O5-C6 | 117.8 |
| O5-C6-C7 | 124.5 |
| O5-C6-C11 | 115.1 |
| C7-C6-C11 | 120.4 |
| C6-C7-C8 | 119.1 |
| C7-C8-C9 | 121.0 |
| C8-C9-C10 | 119.3 |
| C9-C10-C11 | 120.4 |
| C10-C11-C6 | 119.8 |
| C1-C12-C13 | 112.0 |

**C(=C\OCOc1ccccc1)/Cc1ccccc1**

| bond | length (Å) |
| --- | --- |
| C1=C2 | 1.333 |
| C2-O3 | 1.368 |
| O3-C4 | 1.400 |
| C4-O5 | 1.399 |
| O5-C6 | 1.371 |
| C6:C7 | 1.391 |
| C7:C8 | 1.394 |
| C8:C9 | 1.387 |
| C9:C10 | 1.393 |
| C10:C11 | 1.386 |
| C1-C12 | 1.498 |
| C12-C13 | 1.513 |
| C13:C14 | 1.395 |
| C14:C15 | 1.390 |
| C15:C16 | 1.391 |
| C16:C17 | 1.390 |
| C17:C18 | 1.391 |
| C11:C6 | 1.393 |
| C18:C13 | 1.393 |

| angle | value (degrees) |
| --- | --- |
| C2-C1-C12 | 121.5 |
| C1-C2-O3 | 127.9 |
| C2-O3-C4 | 116.6 |
| O3-C4-O5 | 113.7 |
| C4-O5-C6 | 117.9 |
| O5-C6-C7 | 124.4 |
| O5-C6-C11 | 115.2 |
| C7-C6-C11 | 120.5 |
| C6-C7-C8 | 119.0 |
| C7-C8-C9 | 121.0 |
| C8-C9-C10 | 119.3 |
| C9-C10-C11 | 120.4 |
| C10-C11-C6 | 119.8 |
| C1-C12-C13 | 113.0 |

**C(=C/Oc1ccccc1)/OCCc1ccccc1**

| bond | length (Å) |
| --- | --- |
| C1=C2 | 1.336 |
| C2-O3 | 1.377 |
| O3-C4 | 1.370 |
| C4:C5 | 1.390 |
| C5:C6 | 1.394 |
| C6:C7 | 1.388 |
| C7:C8 | 1.394 |
| C8:C9 | 1.386 |
| C1-O10 | 1.350 |
| O10-C11 | 1.431 |
| C11-C12 | 1.523 |
| C12-C13 | 1.504 |
| C13:C14 | 1.395 |
| C14:C15 | 1.392 |
| C15:C16 | 1.390 |
| C16:C17 | 1.391 |
| C17:C18 | 1.390 |
| C9:C4 | 1.393 |
| C18:C13 | 1.396 |

| angle | value (degrees) |
| --- | --- |
| C2-C1-O10 | 131.5 |
| C1-C2-O3 | 124.4 |
| C2-O3-C4 | 117.3 |
| O3-C4-C5 | 123.3 |
| O3-C4-C9 | 115.9 |
| C5-C4-C9 | 120.7 |
| C4-C5-C6 | 119.1 |
| C5-C6-C7 | 120.8 |
| C6-C7-C8 | 119.4 |
| C7-C8-C9 | 120.5 |
| C8-C9-C4 | 119.5 |
| C1-O10-C11 | 119.0 |
| O10-C11-C12 | 111.7 |
| C11-C12-C13 | 110.5 |

**C(=C/Oc1ccccc1)/OCOc1ccccc1**

| bond | length (Å) |
| --- | --- |
| C1=C2 | 1.329 |
| C2-O3 | 1.369 |
| O3-C4 | 1.373 |
| C4:C5 | 1.392 |
| C5:C6 | 1.387 |
| C6:C7 | 1.393 |
| C7:C8 | 1.388 |
| C8:C9 | 1.393 |
| C1-O10 | 1.367 |
| O10-C11 | 1.405 |
| C11-O12 | 1.396 |
| O12-C13 | 1.375 |
| C13:C14 | 1.393 |
| C14:C15 | 1.386 |
| C15:C16 | 1.393 |
| C16:C17 | 1.387 |
| C17:C18 | 1.394 |
| C9:C4 | 1.389 |
| C18:C13 | 1.390 |

| angle | value (degrees) |
| --- | --- |
| C2-C1-O10 | 121.2 |
| C1-C2-O3 | 121.2 |
| C2-O3-C4 | 116.7 |
| O3-C4-C5 | 116.1 |
| O3-C4-C9 | 123.1 |
| C5-C4-C9 | 120.8 |
| C4-C5-C6 | 119.4 |
| C5-C6-C7 | 120.5 |
| C6-C7-C8 | 119.4 |
| C7-C8-C9 | 120.8 |
| C8-C9-C4 | 119.1 |
| C1-O10-C11 | 113.2 |
| O10-C11-O12 | 113.1 |
| C11-O12-C13 | 118.3 |